Geometry and vibrations, computed (isolated molecules, Å, at the energy minimum):

c1nocc1CCCc1cnno1, C8H9N3O2:

22
c1nocc1CCCc1cnno1 C8H9N3O2
H -1.9534 1.1297 -1.2209
C -0.4908 -0.2563 3.1896
H 2.1403 -0.6665 -0.3599
H -0.8426 -1.3355 -0.3857
H 1.7623 0.4949 1.7338
N -1.8463 -0.2494 3.4220
C -0.2986 0.1567 1.9121
H 0.3665 -1.9989 -1.4610
H 1.3300 -1.7505 0.7588
O -0.8810 1.8679 -2.8157
N 0.2817 1.5260 -3.4957
O -1.4967 0.4082 1.3764
C -1.0810 0.9768 -1.8317
H 1.6355 -0.0020 -3.2657
H 0.7906 1.2444 0.4743
C -0.0999 0.0405 -1.8171
C 1.1944 -0.8540 0.1517
C 0.0986 -1.1112 -0.8866
N -2.4681 0.1278 2.4044
C 0.9128 0.3397 1.0704
C 0.7300 0.4537 -2.8982
H 0.2158 -0.5420 3.9448

Harmonic vibrations (cm^-1): 30, 38, 52, 100, 112, 198, 243, 332, 339, 396, 465, 610, 619, 631, 645, 678, 689, 742, 816, 821, 857, 877, 898, 900, 931, 978, 991, 1000, 1038, 1047, 1094, 1110, 1144, 1171, 1182, 1215, 1247, 1282, 1299, 1355, 1378, 1386, 1396, 1418, 1440, 1477, 1486, 1492, 1500, 1621, 1656, 3041, 3056, 3063, 3088, 3107, 3116, 3240, 3274, 3296
Zero-point energy: 106.8 kcal/mol
Entropy at 298.15 K (vibrations below 60 cm^-1 counted as 60): 441.7 J/(mol K)
Rotational constants (GHz): 1.865, 0.454, 0.398

c1nocc1O[C@H]1CC[C@@H]2CCC[C@@H]2C1, C12H17NO2:

32
c1nocc1O[C@H]1CC[C@@H]2CCC[C@@H]2C1 C12H17NO2
C -1.2131 -4.4488 -0.3456
C 1.1892 1.3469 -1.0843
H 0.2226 3.2708 -1.4427
C -0.7191 -0.8354 0.2740
C 1.0714 2.8756 -0.8867
O -1.1400 -2.1790 0.5445
C -0.3686 -2.9392 -1.6837
C 1.2487 0.7527 0.3326
H -2.5379 -0.0729 1.1015
H 1.0179 -1.0707 1.4571
H 1.8440 3.3626 1.0862
H 2.0650 1.0677 -1.6685
C -1.4651 0.0696 1.2305
H 0.1847 3.8942 0.8578
H -1.6539 -4.9786 0.4814
H -1.6193 2.1803 1.6608
H 1.9545 3.3966 -1.2516
H -1.2139 -0.2257 2.2528
O -0.3630 -4.1452 -2.2962
H 0.6686 1.6290 2.2370
N -0.8999 -5.0901 -1.4393
C -0.8991 -3.0664 -0.4392
H -1.0157 -0.5909 -0.7522
H 0.0360 -2.1201 -2.2485
H 0.3187 0.9685 -1.6221
C 0.8895 3.0939 0.6319
C 0.7849 -0.6958 0.4572
C 0.4318 1.7405 1.1757
H 2.2864 0.8068 0.6737
H -1.3579 1.8090 -0.0287
H 1.3212 -1.3280 -0.2527
C -1.0686 1.5221 0.9873

Harmonic vibrations (cm^-1): 44, 54, 65, 74, 157, 173, 257, 264, 275, 316, 332, 366, 452, 468, 516, 594, 594, 657, 664, 679, 743, 768, 784, 787, 827, 862, 880, 903, 907, 909, 918, 930, 952, 998, 1012, 1036, 1044, 1059, 1068, 1071, 1097, 1106, 1132, 1149, 1182, 1213, 1219, 1229, 1237, 1258, 1281, 1295, 1301, 1309, 1317, 1331, 1341, 1345, 1352, 1366, 1388, 1402, 1407, 1411, 1440, 1486, 1490, 1493, 1495, 1505, 1510, 1524, 1668, 3007, 3018, 3024, 3035, 3036, 3040, 3050, 3051, 3068, 3078, 3083, 3086, 3095, 3096, 3116, 3261, 3284
Zero-point energy: 174.6 kcal/mol
Entropy at 298.15 K (vibrations below 60 cm^-1 counted as 60): 471.4 J/(mol K)
Rotational constants (GHz): 1.566, 0.304, 0.273

c1nonc1CS[C@H]1CCCC[C@H]2CCO[C@H]21, C12H18N2O2S:

35
c1nonc1CS[C@H]1CCCC[C@H]2CCO[C@H]21 C12H18N2O2S
C 2.2587 -0.6365 -2.5263
H 0.1579 -0.3627 -2.7042
S 0.8442 0.9570 -0.8165
H 2.2374 -0.7182 1.2703
H -0.8120 0.0668 3.3506
C 0.4410 -0.5429 0.1386
H 0.8355 -1.4592 2.0214
H -2.1646 1.9581 2.1518
H -2.3335 1.5615 -0.7504
C -0.3999 0.9444 2.8412
C 1.0213 0.6523 2.3730
H -1.1465 -1.7527 0.8046
C 3.6305 -0.2671 -2.4331
H 4.0718 0.7076 -2.3234
O 3.4916 -2.3810 -2.6086
H -0.3533 1.7378 3.5891
C -1.3424 1.3816 1.7212
N 4.3676 -1.3353 -2.4888
H -3.8252 1.0715 0.0791
C 1.0448 0.2166 -2.4622
C 1.1767 -0.5716 1.4788
H 1.4090 1.5310 1.8496
C -1.9772 0.2478 0.9258
C -2.8382 0.7403 -0.2398
H 0.8303 -1.3685 -0.4618
C -2.8747 -0.4774 -1.1381
H 1.1304 1.0553 -3.1514
H -0.8161 2.0610 1.0464
C -1.0545 -0.8060 0.2567
H -2.6249 -0.3042 1.6131
H -3.5992 -1.2152 -0.7748
H 1.6618 0.5100 3.2455
H -3.0865 -0.2619 -2.1830
N 2.1951 -1.9350 -2.6285
O -1.5568 -1.0050 -1.0661

Harmonic vibrations (cm^-1): 26, 33, 47, 59, 102, 120, 158, 182, 208, 241, 249, 293, 329, 346, 356, 382, 402, 451, 514, 573, 622, 633, 646, 680, 687, 731, 763, 806, 820, 852, 871, 881, 883, 898, 912, 922, 940, 962, 980, 987, 1011, 1021, 1047, 1051, 1067, 1101, 1105, 1136, 1146, 1168, 1188, 1209, 1211, 1219, 1224, 1256, 1262, 1269, 1281, 1300, 1314, 1333, 1347, 1358, 1374, 1385, 1389, 1398, 1403, 1407, 1414, 1438, 1461, 1478, 1481, 1488, 1493, 1498, 1506, 1528, 1609, 2974, 2998, 3012, 3016, 3021, 3024, 3027, 3052, 3056, 3069, 3069, 3074, 3077, 3078, 3109, 3117, 3148, 3272
Zero-point energy: 186.0 kcal/mol
Entropy at 298.15 K (vibrations below 60 cm^-1 counted as 60): 522.8 J/(mol K)
Rotational constants (GHz): 0.760, 0.284, 0.241

c1nonc1CS[C@H]1CCCC[C@H]2CCO[C@@H]21, C12H18N2O2S:

35
c1nonc1CS[C@H]1CCCC[C@H]2CCO[C@@H]21 C12H18N2O2S
C -1.2463 0.0961 1.4403
H 0.4892 2.2653 0.6389
O 4.5084 -0.4991 -0.5544
H -1.8590 -0.7516 -0.4292
H 1.0189 0.2018 -0.3252
N 4.7316 -0.1720 -1.8655
H 3.6365 -0.5272 -3.5865
C -2.2446 1.2357 1.3031
C -0.3807 2.5201 0.0288
H -0.0150 -2.3822 2.4276
N 3.3349 -1.1970 -0.4149
C 2.8364 -1.3065 -1.6152
S 0.2693 -0.7674 -2.3709
H 1.6282 -2.6472 -2.7357
C -1.7702 -1.1028 2.2272
H -1.3698 3.1376 1.8134
C 3.7191 -0.6534 -2.5216
C -1.6303 2.5847 0.9089
H -2.3931 3.1777 0.4009
C -0.9165 -0.5888 0.1152
H -0.3162 0.4437 1.9007
H 0.2089 1.9240 -1.9513
C 1.5369 -1.9723 -1.8859
H -0.1909 3.5255 -0.3496
H -1.7345 -0.9534 3.3047
H -2.8070 -1.2933 1.9428
C 0.0398 0.1400 -0.8081
H -2.7853 1.3603 2.2432
C -0.8654 -2.2383 1.7602
C -0.4377 1.5517 -1.1569
H -2.9934 0.9341 0.5653
O -0.3572 -1.8468 0.4787
H -1.3957 -3.1853 1.6606
H -1.4486 1.5110 -1.5744
H 1.1995 -2.5249 -1.0153

Harmonic vibrations (cm^-1): 17, 31, 36, 67, 81, 103, 133, 165, 177, 212, 227, 286, 302, 332, 345, 363, 411, 432, 474, 508, 613, 632, 646, 679, 732, 746, 762, 795, 810, 854, 879, 883, 886, 895, 917, 924, 943, 955, 988, 1011, 1020, 1045, 1047, 1054, 1074, 1103, 1125, 1135, 1152, 1167, 1173, 1196, 1206, 1214, 1226, 1235, 1256, 1266, 1272, 1298, 1312, 1321, 1332, 1355, 1367, 1371, 1389, 1394, 1400, 1412, 1416, 1438, 1460, 1477, 1491, 1494, 1500, 1504, 1512, 1539, 1609, 2955, 3019, 3024, 3028, 3034, 3037, 3044, 3047, 3049, 3061, 3073, 3081, 3086, 3086, 3088, 3116, 3163, 3273
Zero-point energy: 185.7 kcal/mol
Entropy at 298.15 K (vibrations below 60 cm^-1 counted as 60): 533.1 J/(mol K)
Rotational constants (GHz): 0.671, 0.274, 0.248

c1nonc1CS[C@H]1CCCC[C@@H]2CCO[C@H]21, C12H18N2O2S:

35
c1nonc1CS[C@H]1CCCC[C@@H]2CCO[C@H]21 C12H18N2O2S
H -2.9421 0.7312 0.9393
C 2.8380 2.4180 1.1628
N 3.6788 1.7278 1.8719
C 1.5619 2.3832 1.7866
O 2.9600 1.2512 2.9345
H -3.7709 -1.3661 0.4380
H 2.0460 0.7537 -1.4832
C -2.4216 -2.0138 -1.0795
C 1.3875 -1.2889 -1.7479
C -0.0552 -1.0433 -1.3080
N 1.6575 1.6688 2.8710
H -0.0068 -1.4395 0.8066
H 3.1454 2.9007 0.2520
H -0.7395 0.6010 1.6858
O 1.4807 -0.1570 0.2881
H -0.4354 2.9562 2.1768
C -0.8483 0.5010 0.6041
C 0.2720 2.9720 1.3504
H 1.5213 -1.2174 -2.8260
C -2.3069 0.1755 0.2494
H -0.4680 -0.2210 -1.9025
H 0.4083 4.0058 1.0356
C 2.1312 -0.2149 -0.9789
H -2.5264 0.5775 -0.7432
S -0.4603 2.1417 -0.0875
C -0.9539 -2.2673 -1.4130
H 1.7119 -2.2784 -1.4195
H -2.8691 -1.4112 -1.8754
H -0.8909 -2.6766 -2.4240
H -0.5535 -3.0342 -0.7424
H -2.2186 -1.8402 1.0766
C 0.1286 -0.5804 0.1410
H 3.1814 -0.4351 -0.8010
H -2.9453 -2.9717 -1.0893
C -2.6976 -1.3084 0.2508

Harmonic vibrations (cm^-1): 27, 50, 67, 79, 102, 123, 158, 177, 216, 227, 244, 277, 327, 336, 366, 396, 403, 447, 487, 586, 606, 631, 638, 654, 698, 731, 767, 806, 827, 849, 875, 881, 889, 893, 924, 930, 943, 956, 983, 996, 1012, 1019, 1051, 1053, 1062, 1091, 1117, 1120, 1149, 1168, 1180, 1188, 1203, 1213, 1228, 1241, 1269, 1272, 1278, 1296, 1310, 1335, 1341, 1353, 1371, 1375, 1386, 1392, 1397, 1400, 1414, 1443, 1465, 1476, 1487, 1490, 1495, 1500, 1503, 1527, 1614, 3004, 3006, 3011, 3018, 3021, 3028, 3034, 3048, 3056, 3063, 3070, 3071, 3078, 3087, 3108, 3115, 3128, 3270
Zero-point energy: 185.9 kcal/mol
Entropy at 298.15 K (vibrations below 60 cm^-1 counted as 60): 519.8 J/(mol K)
Rotational constants (GHz): 0.766, 0.316, 0.268

c1nonc1CS[C@H]1CCCC[C@@H]2CCO[C@@H]21, C12H18N2O2S:

35
c1nonc1CS[C@H]1CCCC[C@@H]2CCO[C@@H]21 C12H18N2O2S
C 2.7072 0.9697 -0.8773
C 0.3185 -0.6587 3.1479
C -0.6369 0.6291 0.3549
H 2.3075 -1.1074 -1.1982
H 1.5903 0.8234 2.3102
O 1.6813 1.1775 0.0805
C -2.1701 0.5321 -1.7301
H -1.6469 1.3380 -2.2498
N 0.8930 -1.6555 2.5325
C -1.6526 -0.8085 -2.2404
N -0.6503 -2.4893 3.9557
C 2.1780 -0.1637 -1.7302
C 0.6844 0.1707 -1.8435
H 0.2392 -1.7535 -2.6571
H -0.0926 -1.6185 -0.9571
H -3.2210 0.6345 -2.0068
H 2.8602 1.8785 -1.4714
H -2.7023 0.0568 0.3116
H -2.4342 1.7553 -0.0045
C -0.6560 -1.1928 4.0379
H 2.6626 -0.2411 -2.7019
C 0.6558 0.7578 2.8566
H -1.7790 -0.8224 -3.3250
S -0.6606 1.5710 1.9093
H -0.4257 -0.4041 0.6278
H -1.3306 -0.6812 4.7012
C -0.1809 -1.0836 -1.9041
C 0.4371 1.1069 -0.6127
H -2.2728 -1.6172 -1.8480
C -2.0555 0.7533 -0.2244
H 0.7313 1.3269 3.7820
H 3.6220 0.7399 -0.3371
O 0.3046 -2.7944 3.0233
H 0.5189 0.7560 -2.7511
H 0.1763 2.1144 -0.9609

Harmonic vibrations (cm^-1): 16, 30, 36, 64, 82, 141, 163, 181, 211, 248, 274, 289, 324, 335, 342, 383, 400, 434, 493, 546, 606, 632, 646, 686, 734, 736, 766, 812, 826, 846, 873, 883, 886, 899, 910, 918, 951, 968, 978, 984, 1011, 1022, 1047, 1050, 1062, 1086, 1112, 1128, 1155, 1167, 1182, 1198, 1212, 1215, 1230, 1252, 1260, 1266, 1280, 1298, 1308, 1328, 1337, 1349, 1356, 1381, 1389, 1392, 1395, 1408, 1413, 1438, 1459, 1476, 1487, 1492, 1494, 1506, 1516, 1524, 1608, 2983, 2995, 3023, 3029, 3034, 3040, 3043, 3054, 3063, 3068, 3082, 3082, 3083, 3097, 3114, 3122, 3166, 3273
Zero-point energy: 186.1 kcal/mol
Entropy at 298.15 K (vibrations below 60 cm^-1 counted as 60): 522.5 J/(mol K)
Rotational constants (GHz): 0.595, 0.306, 0.293